Relaxed molecules: computed positions (Å); atoms in no particular order

| atom | x (Å) | y (Å) | z (Å) |
| --- | --- | --- | --- |
| H1 | -0.402 | 0.787 | -1.112 |
| O2 | 0.690 | 1.247 | 1.718 |
| C3 | 0.961 | 0.798 | 0.509 |
| O4 | 1.351 | -1.383 | -1.270 |
| H5 | 1.878 | -0.582 | -1.071 |
| O6 | -0.690 | -2.109 | -0.770 |
| H7 | -1.889 | -0.761 | 0.338 |
| C8 | -0.207 | 0.162 | -0.237 |
| O9 | 2.054 | 0.874 | 0.003 |
| F10 | -2.262 | 1.117 | 0.159 |
| H11 | -0.233 | 0.999 | 1.912 |
| N12 | -1.388 | 0.089 | 0.599 |
| C13 | 0.135 | -1.238 | -0.776 |

Bonds of each atom but hydrogen, with their lengths:
O2: C3 1.318, H11 0.975
C3: O2 1.318, C8 1.525, O9 1.207
O4: H5 0.979, C13 1.320
O6: C13 1.200
C8: H1 1.093, C3 1.525, N12 1.449, C13 1.539
O9: C3 1.207
F10: N12 1.419
N12: H7 1.021, C8 1.449, F10 1.419
C13: O4 1.320, O6 1.200, C8 1.539

Double bonds: C3=O9, O6=C13

SMILES: O=C(O)C(NF)C(=O)O

Atoms in the order of the SMILES: O9, C3, O2, C8, N12, F10, C13, O6, O4

---

| atom | x (Å) | y (Å) | z (Å) |
| --- | --- | --- | --- |
| H1 | -0.618 | -2.115 | 1.053 |
| C2 | -0.285 | 0.996 | 1.032 |
| O3 | 0.303 | -1.177 | -2.203 |
| H4 | -0.095 | 1.240 | -2.274 |
| H5 | -1.590 | -2.258 | -0.452 |
| H6 | 1.741 | 0.806 | 1.177 |
| C7 | -0.592 | -2.262 | -0.023 |
| O8 | 1.666 | -0.980 | -0.136 |
| H9 | -0.510 | 0.160 | 1.705 |
| H10 | -1.008 | 1.784 | 1.236 |
| H11 | 0.744 | 1.976 | -1.049 |
| N12 | -0.149 | 1.589 | -1.326 |
| H13 | 1.129 | 2.043 | 2.066 |
| S14 | 0.378 | -0.990 | -0.780 |
| N15 | 1.052 | 1.547 | 1.191 |
| H16 | -1.566 | 0.277 | -0.548 |
| H17 | -0.084 | -3.193 | -0.261 |
| C18 | -0.517 | 0.554 | -0.410 |

Bonds of each atom but hydrogen, with their lengths:
C2: H9 1.097, H10 1.089, N15 1.455, C18 1.526
O3: S14 1.437
C7: H1 1.086, H5 1.086, S14 1.770, H17 1.087
O8: S14 1.440
N12: H4 1.012, H11 1.012, C18 1.430
S14: O3 1.437, C7 1.770, O8 1.440, C18 1.823
N15: C2 1.455, H6 1.012, H13 1.009
C18: C2 1.526, N12 1.430, S14 1.823, H16 1.094

Double bonds: O3=S14, O8=S14

SMILES: CS(=O)(=O)[C@H](N)CN

Atoms in the order of the SMILES: C7, S14, O3, O8, C18, N12, C2, N15

---

| atom | x (Å) | y (Å) | z (Å) |
| --- | --- | --- | --- |
| C1 | 3.178 | -1.456 | -1.133 |
| C2 | -1.804 | 0.459 | -1.341 |
| O3 | 2.863 | 0.010 | 0.735 |
| C4 | 0.034 | -0.010 | 0.344 |
| H5 | 3.356 | -0.848 | -2.018 |
| H6 | 0.690 | -1.250 | -1.149 |
| H7 | 1.138 | 1.207 | 1.717 |
| C8 | 0.187 | 0.890 | 1.324 |
| H9 | -2.879 | 0.421 | -1.489 |
| H10 | -1.663 | -1.277 | -0.113 |
| H11 | 4.135 | -1.692 | -0.679 |
| N12 | 1.007 | -0.731 | -0.349 |
| H13 | -1.464 | 1.491 | -1.371 |
| H14 | -1.293 | 2.449 | 1.424 |
| C15 | -1.416 | -0.216 | -0.034 |
| C16 | -2.152 | 0.448 | 1.148 |
| H17 | -2.410 | -0.321 | 1.873 |
| H18 | -1.233 | 1.454 | 2.862 |
| C19 | 2.362 | -0.657 | -0.146 |
| Cl20 | -1.094 | -0.356 | -2.777 |
| H21 | 2.677 | -2.372 | -1.439 |
| H22 | -3.078 | 0.931 | 0.838 |
| C23 | -1.143 | 1.425 | 1.776 |

Bonds of each atom but hydrogen, with their lengths:
C1: H5 1.088, H11 1.085, C19 1.509, H21 1.088
C2: H9 1.086, H13 1.087, C15 1.521, Cl20 1.797
O3: C19 1.213
C4: C8 1.339, N12 1.395, C15 1.513
C8: C4 1.339, H7 1.077, C23 1.503
N12: C4 1.395, H6 1.005, C19 1.372
C15: C2 1.521, C4 1.513, H10 1.092, C16 1.543
C16: C15 1.543, H17 1.088, H22 1.089, C23 1.539
C19: C1 1.509, O3 1.213, N12 1.372
Cl20: C2 1.797
C23: C8 1.503, H14 1.093, C16 1.539, H18 1.090

Double bonds: O3=C19, C4=C8

SMILES: CC(=O)NC1=CCC[C@H]1CCl

Atoms in the order of the SMILES: C1, C19, O3, N12, C4, C8, C23, C16, C15, C2, Cl20

---

| atom | x (Å) | y (Å) | z (Å) |
| --- | --- | --- | --- |
| H1 | -2.274 | -0.721 | 1.430 |
| H2 | -2.258 | 1.018 | 1.729 |
| H3 | 0.906 | 1.316 | 1.789 |
| C4 | -0.576 | 0.325 | 0.570 |
| C5 | -1.631 | 0.131 | 1.652 |
| Si6 | 0.496 | -0.361 | -2.486 |
| C7 | 0.198 | -0.964 | 0.299 |
| H8 | 1.677 | -1.858 | -0.958 |
| H9 | -1.102 | 0.537 | -0.369 |
| Cl10 | 1.046 | -1.520 | 1.801 |
| H11 | -1.162 | -0.041 | 2.619 |
| H12 | 2.017 | -0.193 | -0.557 |
| H13 | 1.489 | -0.627 | -3.544 |
| H14 | -0.516 | -1.761 | 0.093 |
| H15 | 1.010 | 1.739 | 0.076 |
| H16 | 0.161 | 1.078 | -2.502 |
| C17 | 1.212 | -0.879 | -0.828 |
| H18 | -0.734 | -1.131 | -2.769 |
| C19 | 0.323 | 1.512 | 0.890 |
| H20 | -0.285 | 2.399 | 1.066 |

Bonds of each atom but hydrogen, with their lengths:
C4: C5 1.524, C7 1.528, H9 1.097, C19 1.523
C5: H1 1.090, H2 1.089, C4 1.524, H11 1.088
Si6: H13 1.475, H16 1.478, C17 1.879, H18 1.478
C7: C4 1.528, Cl10 1.812, H14 1.090, C17 1.518
Cl10: C7 1.812
C17: Si6 1.879, C7 1.518, H8 1.092, H12 1.092
C19: H3 1.089, C4 1.523, H15 1.089, H20 1.090

SMILES: CC(C)[C@H](Cl)C[SiH3]

Atoms in the order of the SMILES: C5, C4, C19, C7, Cl10, C17, Si6